# Geometry, calculated (gas phase, Å, at the energy minimum)

42
C12H25N3OS
C -2.4851 0.8879 3.6207
S 0.0876 1.7747 -1.0947
O -2.2574 2.0836 3.6473
H 2.0843 1.1766 -2.2059
H 3.1719 -0.2392 -0.4321
C 2.4110 0.5059 -0.1946
H -1.8066 0.4384 -1.7111
C -1.1147 0.3618 -0.8740
H -2.2953 -0.8957 2.6436
C -3.3351 0.2156 4.6720
H 3.4346 -0.5033 -2.6871
H -3.5492 1.3154 -0.6434
H 0.5252 -3.2965 -1.6374
H -0.2781 -0.0823 1.4859
H 0.0919 -1.2511 -0.0569
H -4.2275 0.8143 4.8301
H -3.5487 1.4605 1.1190
C 1.2033 -2.9543 -2.4143
C -0.2931 -0.9147 -1.0198
C 1.5141 0.6872 -1.4148
H 2.3150 2.5536 0.5000
H -2.4589 2.4710 0.1622
C -2.9217 1.4783 0.2309
H 2.4762 -1.2134 -4.0001
C 3.0658 1.8096 0.2357
H -3.6172 -0.8019 4.4095
H -2.7756 0.1968 5.6053
N -1.9249 0.4175 0.3167
N -1.9755 0.0556 2.6692
H 1.9702 -3.7146 -2.5492
H 0.6407 -2.8630 -3.3573
H 1.8266 0.0951 0.6306
N 1.8418 -1.7059 -2.0278
C 0.8797 -0.6126 -1.9438
C 2.8840 -1.3901 -2.9924
H 0.4740 -0.3903 -2.9482
H 3.6765 2.2197 -0.5702
H -0.8875 1.5494 1.7908
C -1.1786 0.5219 1.5621
H 3.5858 -2.2201 -3.0467
H -0.9399 -1.6986 -1.4090
H 3.7109 1.6569 1.0994

Structure: CC[C@@H]1S[C@H](N(C)CNC(C)=O)C[C@@H]1N(C)C

42
C12H25N3OS
H -0.5444 3.7374 0.8766
C 0.8631 1.5163 0.1720
N 1.3176 2.8950 0.3785
N 1.3468 -1.6434 -1.0221
H 1.4921 -0.3622 -2.5819
H 0.8663 4.6339 1.4211
C -3.0544 1.2507 0.1576
H -3.2128 0.5363 -0.6506
H -3.2680 2.2463 -0.2332
C -0.5784 1.4759 -0.3786
H 2.1038 1.5576 -1.5446
S -0.6459 0.2386 -1.7306
O -0.1974 -4.4993 0.7606
C 1.1154 -0.3300 -1.5613
H 0.0022 -2.7198 -2.2821
H -0.7920 2.4389 -0.8452
C 2.6728 2.9142 0.9126
C -2.4410 -3.8569 0.2584
H -1.4336 0.1840 1.1057
C 0.8242 -1.9297 0.2974
H -2.8342 -4.3713 1.1317
H 0.9876 -1.0616 0.9319
C -1.6303 1.1739 0.6872
H -3.7767 1.0365 0.9438
H -3.0116 -2.9467 0.0856
H 2.7511 2.3636 1.8638
C 0.4564 3.6347 1.2876
H -1.2267 -1.6605 -0.1014
H 3.3741 2.4819 0.2049
N -0.5812 -2.3006 0.3326
C 1.0557 -2.7033 -1.9735
H 2.9670 3.9463 1.0921
C 1.7997 0.8090 -0.8111
H 0.8655 0.9852 1.1410
H 2.6936 0.4201 -0.3258
H 0.3829 3.1589 2.2785
H -1.5119 1.8808 1.5100
C -0.9688 -3.6007 0.4720
H -2.5536 -4.5200 -0.5971
H 1.6719 -2.5697 -2.8609
H 1.2900 -3.6640 -1.5192
H 1.3631 -2.7763 0.7157

Structure: CC[C@@H]1S[C@H](N(C)CNC(C)=O)C[C@H]1N(C)C

41
C11H20N4O3S3
S -0.7134 -2.4687 0.1346
H -1.1704 3.0691 1.0228
C 1.6184 -1.1803 -0.1764
O -0.1953 2.1317 -1.3973
C -3.1588 -0.4870 0.4549
H 3.0437 0.1806 0.7607
S 0.4559 0.6985 1.5167
C 1.0161 -2.3242 0.6300
N -1.8204 0.0989 0.3602
H -1.4203 1.8337 3.2450
H 3.2659 -1.5002 1.1810
H -1.4310 -0.5030 2.3419
N 1.3715 0.7574 -2.7106
C -1.3216 0.3812 1.6994
C 3.0228 -0.8299 0.3535
H 1.0896 -2.1138 1.6956
H -4.4297 -1.4689 -0.7943
H -2.9825 1.2678 2.7245
H 1.6890 -1.5041 -1.2195
S 0.9786 1.3417 -1.2623
C -1.1588 -0.7011 -1.8211
C 4.1210 -0.9683 -0.6876
C -2.0032 1.5808 2.3563
H 0.6008 0.3526 -3.2258
C -0.8524 -0.6738 -0.3812
H 3.8351 0.8112 -1.4110
H -2.5322 3.6372 2.0001
H -2.7989 2.5807 0.6087
C 0.5664 -0.0536 -0.1287
H -3.7700 0.2480 0.9839
H 1.5180 -3.2649 0.4101
N -3.6438 -0.8400 -0.8530
H 2.2525 0.2506 -2.7189
C -2.1341 2.7900 1.4444
H 4.1129 -1.9687 -1.1210
N -1.2315 -0.7319 -2.9756
H 5.0930 -0.8196 -0.2110
H -3.9104 -0.0279 -1.3919
O 3.9685 -0.0716 -1.7781
O 2.1865 1.8926 -0.7187
H -3.1276 -1.4027 1.0598

Structure: CC[C@@H]1S[C@@]2(S(N)(=O)=O)[C@@H](CCO)CS[C@@]2(C#N)N1CN

41
C11H20N4O3S3
H 3.2988 -2.0534 0.2240
C -1.6870 0.1440 0.9141
C 1.9964 -0.5834 -0.6495
H -3.3085 2.6649 2.6499
H 2.0978 3.1179 -1.1306
H -1.6377 2.1555 2.8579
H 4.4849 0.0476 0.4508
S 0.0128 -1.4819 -2.3978
H -3.6116 1.0470 0.7946
H 2.7929 1.5120 0.8786
C 2.7262 -1.1846 0.5578
C -0.4399 -0.9843 -0.7126
N -0.1972 -3.1518 0.7955
N -1.7224 -0.3949 -0.4574
H 4.1795 -0.6425 2.0445
N 1.5633 2.5322 -0.4997
H -2.5112 -2.2294 -2.4415
O 3.0762 0.9916 1.6395
S 0.0797 0.5727 1.2922
H 1.0305 3.0836 0.1614
H -2.7398 -2.2355 -0.1309
C -2.6260 1.8251 2.5366
C -2.8785 -1.2891 -0.6668
H -1.9451 -0.6396 1.6403
H -3.1731 -0.7354 -2.5969
H 2.6435 0.1874 -1.0652
S 0.5607 1.5810 -1.4327
O 1.2992 1.3784 -2.6402
C 3.7003 -0.1931 1.1769
C -0.2413 -2.1907 0.1506
H -3.7302 -0.7787 -0.2235
N -3.1707 -1.5790 -2.0403
H -2.2784 2.1245 0.4129
O -0.7502 2.1357 -1.4679
C 1.7368 -1.6118 -1.7976
H -2.9518 1.0344 3.2132
C -2.6031 1.3405 1.0939
H 2.0200 -1.5356 1.3088
C 0.6208 0.0692 -0.3565
H 1.8966 -2.6264 -1.4380
H 2.3867 -1.4243 -2.6484

Structure: CC[C@@H]1S[C@@]2(S(N)(=O)=O)[C@@H](CCO)CS[C@]2(C#N)N1CN